# Conformers (computed, isolated molecules, atoms numbered as in the SMILES, hydrogens last, ±0.1 kcal/mol)

## CCN(C)[C@@H]1C[C@@H]2[C@H]1NC[C@@H]2/C(CCO)=N\O

conformer  shape                                                                                                                                    energy above the lowest (kcal/mol)
1          C1-C2-N3-C4 70°; C2-N3-C5-C6 172°; C10-C11-C12-C13 -19°; C11-C12-C13-C14 83°; C12-C13-C14-O15 -176°                                      0.00
2          C1-C2-N3-C4 -67°; C2-N3-C5-C6 164°; C10-C11-C12-C13 -160°; C11-C12-C13-C14 -176°; C12-C13-C14-O15 64°; hydrogen bond O15-H···N16 2.18 Å  0.15
3          C1-C2-N3-C4 64°; C2-N3-C5-C6 -61°; C10-C11-C12-C13 -17°; C11-C12-C13-C14 -176°; C12-C13-C14-O15 176°                                     0.97
4          C1-C2-N3-C4 62°; C2-N3-C5-C6 -79°; C10-C11-C12-C13 -159°; C11-C12-C13-C14 -176°; C12-C13-C14-O15 64°; hydrogen bond O15-H···N16 2.17 Å   1.75
5          C1-C2-N3-C4 68°; C2-N3-C5-C6 -165°; C10-C11-C12-C13 -16°; C11-C12-C13-C14 -179°; C12-C13-C14-O15 -178°                                   2.35

## CCN(C)[C@@H]1C[C@@H]2[C@H]1NC[C@H]2/C(CCO)=N\O

conformer  shape                                                                                                                                    energy above the lowest (kcal/mol)
1          C1-C2-N3-C4 72°; C2-N3-C5-C6 172°; C10-C11-C12-C13 49°; C11-C12-C13-C14 177°; C12-C13-C14-O15 -64°; hydrogen bond O15-H···N16 2.17 Å     0.00
2          C1-C2-N3-C4 73°; C2-N3-C5-C6 173°; C10-C11-C12-C13 -120°; C11-C12-C13-C14 -178°; C12-C13-C14-O15 -64°; hydrogen bond O15-H···N16 2.17 Å  0.06
3          C1-C2-N3-C4 72°; C2-N3-C5-C6 172°; C10-C11-C12-C13 21°; C11-C12-C13-C14 99°; C12-C13-C14-O15 -68°; hydrogen bond N9-H···O15 2.28 Å       1.74
4          C1-C2-N3-C4 78°; C2-N3-C5-C6 64°; C10-C11-C12-C13 -117°; C11-C12-C13-C14 176°; C12-C13-C14-O15 65°; hydrogen bond O15-H···N16 2.17 Å     2.67
5          C1-C2-N3-C4 -66°; C2-N3-C5-C6 166°; C10-C11-C12-C13 107°; C11-C12-C13-C14 -60°; C12-C13-C14-O15 -52°; hydrogen bond N9-H···O15 2.29 Å    3.14

## C#CCC(=O)CC(=O)c1ccccc1

conformer  shape                                                                   energy above the lowest (kcal/mol)
1          C2-C3-C4-O5 -154°; C3-C4-C6-C7 59°; C4-C6-C7-O8 11°; C6-C7-C9-C10 176°  0.00
2          C2-C3-C4-O5 -154°; C3-C4-C6-C7 58°; C4-C6-C7-O8 15°; C6-C7-C9-C10 -4°   0.01
3          C2-C3-C4-O5 115°; C3-C4-C6-C7 -79°; C4-C6-C7-O8 87°; C6-C7-C9-C10 14°   0.48
4          C2-C3-C4-O5 -10°; C3-C4-C6-C7 -77°; C4-C6-C7-O8 91°; C6-C7-C9-C10 12°   1.09